Effects of one substituent, computed (gas phase, 298.15 K, ±0.6 kcal/mol)

Bond dissociation enthalpy

substituent      molecule           product                    bond dissociation enthalpy (kcal/mol)
bromo            COCC(O)CBr         COC[C](O)CBr + [H]         89.8
aminomethyl      COCC(O)CCN         COC[C](O)CCN + [H]         91.6
acetoxy          COCC(O)COC(C)=O    COC[C](O)COC(C)=O + [H]    92.3
dimethylamino    COCC(O)CN(C)C      COC[C](O)CN(C)C + [H]      92.3
amino            COCC(O)CN          COC[C](O)CN + [H]          93.5
methylthio       COCC(O)CSC         COC[C](O)CSC + [H]         93.8
methoxycarbonyl  COCC(O)CC(=O)OC    COC[C](O)CC(=O)OC + [H]    94.0
H                COCC(C)O           COC[C](C)O + [H]           94.1
formyl           COCC(O)CC=O        COC[C](O)CC=O + [H]        94.2
acetyl           COCC(O)CC(C)=O     COC[C](O)CC(C)=O + [H]     94.2
trifluoromethyl  COCC(O)CC(F)(F)F   COC[C](O)CC(F)(F)F + [H]   94.4
ethyl            CCCC(O)COC         CCC[C](O)COC + [H]         94.4
vinyl            C=CCC(O)COC        C=CC[C](O)COC + [H]        94.5
cyclopropyl      COCC(O)CC1CC1      COC[C](O)CC1CC1 + [H]      94.5
methyl           CCC(O)COC          CC[C](O)COC + [H]          94.6
benzyl           COCC(O)CCc1ccccc1  COC[C](O)CCc1ccccc1 + [H]  94.8
chloro           COCC(O)CCl         COC[C](O)CCl + [H]         95.2
hydroxy          COCC(O)CO          COC[C](O)CO + [H]          95.3
ethynyl          C#CCC(O)COC        C#CC[C](O)COC + [H]        95.4
cyano            COCC(O)CC#N        COC[C](O)CC#N + [H]        95.7

Deprotonation enthalpy

substituent      molecule                             product                              deprotonation enthalpy (kcal/mol)
carboxy          O=C(O)c1cccc2cc(C3CC3)[nH]c12        O=C(O)c1cccc2cc(C3CC3)[n-]c12        334.0
carbamoyl        NC(=O)c1cccc2cc(C3CC3)[nH]c12        NC(=O)c1cccc2cc(C3CC3)[n-]c12        336.9
methylsulfonyl   CS(=O)(=O)c1cccc2cc(C3CC3)[nH]c12    CS(=O)(=O)c1cccc2cc(C3CC3)[n-]c12    337.6
acetamido        CC(=O)Nc1cccc2cc(C3CC3)[nH]c12       CC(=O)Nc1cccc2cc(C3CC3)[n-]c12       340.3
hydroxymethyl    OCc1cccc2cc(C3CC3)[nH]c12            OCc1cccc2cc(C3CC3)[n-]c12            340.5
acetoxy          CC(=O)Oc1cccc2cc(C3CC3)[nH]c12       CC(=O)Oc1cccc2cc(C3CC3)[n-]c12       340.7
nitro            O=[N+]([O-])c1cccc2cc(C3CC3)[nH]c12  O=[N+]([O-])c1cccc2cc(C3CC3)[n-]c12  342.0
bromo            Brc1cccc2cc(C3CC3)[nH]c12            Brc1cccc2cc(C3CC3)[n-]c12            342.4
methylthio       CSc1cccc2cc(C3CC3)[nH]c12            CSc1cccc2cc(C3CC3)[n-]c12            343.7
phenyl           c1ccc(-c2cccc3cc(C4CC4)[nH]c23)cc1   c1ccc(-c2cccc3cc(C4CC4)[n-]c23)cc1   343.9
mercapto         Sc1cccc2cc(C3CC3)[nH]c12             Sc1cccc2cc(C3CC3)[n-]c12             344.4
amino            Nc1cccc2cc(C3CC3)[nH]c12             Nc1cccc2cc(C3CC3)[n-]c12             344.7
formyl           O=Cc1cccc2cc(C3CC3)[nH]c12           O=Cc1cccc2cc(C3CC3)[n-]c12           344.7
isopropyl        CC(C)c1cccc2cc(C3CC3)[nH]c12         CC(C)c1cccc2cc(C3CC3)[n-]c12         344.7
ethyl            CCc1cccc2cc(C3CC3)[nH]c12            CCc1cccc2cc(C3CC3)[n-]c12            346.1
aminomethyl      NCc1cccc2cc(C3CC3)[nH]c12            NCc1cccc2cc(C3CC3)[n-]c12            346.5
ethynyl          C#Cc1cccc2cc(C3CC3)[nH]c12           C#Cc1cccc2cc(C3CC3)[n-]c12           346.8
H                c1ccc2[nH]c(C3CC3)cc2c1              c1ccc2[n-]c(C3CC3)cc2c1              346.8
cyclopropyl      c1cc(C2CC2)c2[nH]c(C3CC3)cc2c1       c1cc(C2CC2)c2[n-]c(C3CC3)cc2c1       347.0
methoxycarbonyl  COC(=O)c1cccc2cc(C3CC3)[nH]c12       COC(=O)c1cccc2cc(C3CC3)[n-]c12       348.9

Hydrolysis of the C(=O)-O bond with O

substituent      molecule                  product                       reaction enthalpy (kcal/mol)
methylsulfonyl   C=CCNC(=O)OCS(C)(=O)=O    C=CCNC(=O)O + CS(=O)(=O)CO    0.0
fluoro           C=CCNC(=O)OCF             C=CCNC(=O)O + OCF             0.3
formyl           C=CCNC(=O)OCC=O           C=CCNC(=O)O + O=CCO           0.6
acetyl           C=CCNC(=O)OCC(C)=O        C=CCNC(=O)O + CC(=O)CO        1.2
nitro            C=CCNC(=O)OC[N+](=O)[O-]  C=CCNC(=O)O + O=[N+]([O-])CO  1.2
methoxy          C=CCNC(=O)OCOC            C=CCNC(=O)O + COCO            1.4
trifluoromethyl  C=CCNC(=O)OCC(F)(F)F      C=CCNC(=O)O + OCC(F)(F)F      1.6
carboxy          C=CCNC(=O)OCC(=O)O        C=CCNC(=O)O + O=C(O)CO        1.7
aminomethyl      C=CCNC(=O)OCCN            C=CCNC(=O)O + NCCO            2.0
carbamoyl        C=CCNC(=O)OCC(N)=O        C=CCNC(=O)O + NC(=O)CO        2.0
ethynyl          C#CCOC(=O)NCC=C           C#CCO + C=CCNC(=O)O           2.6
mercapto         C=CCNC(=O)OCS             C=CCNC(=O)O + OCS             3.1
amino            C=CCNC(=O)OCN             C=CCNC(=O)O + NCO             3.2
cyclopropyl      C=CCNC(=O)OCC1CC1         C=CCNC(=O)O + OCC1CC1         3.6
hydroxy          C=CCNC(=O)OCO             C=CCNC(=O)O + OCO             3.9
hydroxymethyl    C=CCNC(=O)OCCO            C=CCNC(=O)O + OCCO            4.1
H                C=CCNC(=O)OC              C=CCNC(=O)O + CO              4.1
tert-butyl       C=CCNC(=O)OCC(C)(C)C      C=CCNC(=O)O + CC(C)(C)CO      4.2
phenyl           C=CCNC(=O)OCc1ccccc1      C=CCNC(=O)O + OCc1ccccc1      4.2
isopropyl        C=CCNC(=O)OCC(C)C         C=CCNC(=O)O + CC(C)CO         4.2